(LiBr)3 clusters by shape (machine-learned potential, ±0.4 kcal/mol), computed

| shape | neighbours per atom | length × width × height (Å) | energy above the lowest (kcal/mol) |
| --- | --- | --- | --- |
| flat ring | 2.0 | 4.4 × 4.4 × 0.0 | 0.0 |
| chain | 1.7 | 11.5 × 0.1 × 0.0 | 42.6 |

Lowest (Å):
Br (1.58, 0.34, 3.22); Br (5.22, 0.56, 0.69); Br (2.18, -2.59, -0.06); Li (1.27, -1.44, 1.74); Li (3.63, 1.01, 2.33); Li (4.10, -1.27, -0.22)